# Proton affinities of CC(=O)NC1CN(C#N)CCO1 (calculated, isolated molecules, 298.15 K, machine-learned potential, ±0.5 kcal/mol)

{"ion_formed": "CC(=[OH+])NC1CN(C#N)CCO1", "atom": "O", "proton_affinity_kcal_per_mol": 214.1}
{"ion_formed": "CC(=O)NC1CN(C#[NH+])CCO1", "atom": "N", "proton_affinity_kcal_per_mol": 206.5}